Bond dissociation enthalpy by substituent, computed (gas phase, 298.15 K, machine-learned potential, ±0.5 kcal/mol):

| substituent | molecule | product | bond dissociation enthalpy (kcal/mol) |
| --- | --- | --- | --- |
| H | CC(=O)Cc1cccs1 | C[C]=O + [CH2]c1cccs1 | 68.1 |
| trimethylsilyl | C[Si](C)(C)CC(=O)Cc1cccs1 | C[Si](C)(C)C[C]=O + [CH2]c1cccs1 | 68.4 |
| vinyl | C=CCC(=O)Cc1cccs1 | C=CC[C]=O + [CH2]c1cccs1 | 68.6 |
| bromo | O=C(CBr)Cc1cccs1 | O=[C]CBr + [CH2]c1cccs1 | 68.7 |
| methoxymethyl | COCCC(=O)Cc1cccs1 | COCC[C]=O + [CH2]c1cccs1 | 69.0 |
| 4-aminophenyl | Nc1ccc(CC(=O)Cc2cccs2)cc1 | Nc1ccc(C[C]=O)cc1 + [CH2]c1cccs1 | 69.9 |
| carboxy | O=C(O)CC(=O)Cc1cccs1 | O=[C]CC(=O)O + [CH2]c1cccs1 | 71.0 |